Bond dissociation enthalpies of CCCN=CCC(C)=O, computed (gas phase, 298.15 K, from a machine-learned potential, ±0.5 kcal/mol)

bond	radicals formed	bond dissociation enthalpy (kcal/mol)
C-C	[CH2]C=NCCC + acetyl radical (C[C]=O)	72.1
C-N	[CH2]CC + CC(=O)CC=[N]	76.2
C-C	ethyl radical ([CH2]C) + [CH2]N=CCC(C)=O	77.9
C-C	[CH]=NCCC + [CH2]C(C)=O	84.0
C-H	CCCN=C[CH]C(C)=O + hydrogen atom ([H])	85.2
C-C	CCCN=CC[C]=O + methyl radical ([CH3])	85.3
C-H	CC[CH]N=CCC(C)=O + hydrogen atom ([H])	86.2
C-C	methyl radical ([CH3]) + [CH2]CN=CCC(C)=O	90.8
C-H	[CH2]C(=O)CC=NCCC + hydrogen atom ([H])	96.5
C-H	CCCN=[C]CC(C)=O + hydrogen atom ([H])	97.9
C-H	C[CH]CN=CCC(C)=O + hydrogen atom ([H])	99.8
C-H	[CH2]CCN=CCC(C)=O + hydrogen atom ([H])	101.3